# Bond lengths and angles of C[Si](C)(C)/C=C/C(=O)CCCl, computed (isolated molecules, atoms numbered as in the SMILES, hydrogens last)

{"bond": "C1-Si2", "length_angstrom": 1.866}
{"bond": "Si2-C3", "length_angstrom": 1.864}
{"bond": "Si2-C4", "length_angstrom": 1.866}
{"bond": "Si2-C5", "length_angstrom": 1.872}
{"bond": "C5=C6", "length_angstrom": 1.342}
{"bond": "C6-C7", "length_angstrom": 1.483}
{"bond": "C7=O8", "length_angstrom": 1.217}
{"bond": "C7-C9", "length_angstrom": 1.514}
{"bond": "C9-C10", "length_angstrom": 1.512}
{"bond": "C10-Cl11", "length_angstrom": 1.787}
{"bond": "C1-H12", "length_angstrom": 1.090}
{"bond": "C1-H13", "length_angstrom": 1.091}
{"bond": "C1-H14", "length_angstrom": 1.091}
{"bond": "C3-H15", "length_angstrom": 1.091}
{"bond": "C3-H16", "length_angstrom": 1.091}
{"bond": "C3-H17", "length_angstrom": 1.091}
{"bond": "C4-H18", "length_angstrom": 1.091}
{"bond": "C4-H19", "length_angstrom": 1.091}
{"bond": "C4-H20", "length_angstrom": 1.090}
{"bond": "C5-H21", "length_angstrom": 1.089}
{"bond": "C6-H22", "length_angstrom": 1.085}
{"bond": "C9-H23", "length_angstrom": 1.091}
{"bond": "C9-H24", "length_angstrom": 1.091}
{"bond": "C10-H25", "length_angstrom": 1.084}
{"bond": "C10-H26", "length_angstrom": 1.084}

{"angle": "C1-Si2-C3", "value_degrees": 110.6}
{"angle": "C1-Si2-C4", "value_degrees": 109.9}
{"angle": "C1-Si2-C5", "value_degrees": 108.2}
{"angle": "C3-Si2-C4", "value_degrees": 110.7}
{"angle": "C3-Si2-C5", "value_degrees": 109.1}
{"angle": "C4-Si2-C5", "value_degrees": 108.3}
{"angle": "Si2-C5-C6", "value_degrees": 124.2}
{"angle": "C5-C6-C7", "value_degrees": 125.2}
{"angle": "C6-C7-O8", "value_degrees": 120.0}
{"angle": "C6-C7-C9", "value_degrees": 119.1}
{"angle": "O8-C7-C9", "value_degrees": 120.9}
{"angle": "C7-C9-C10", "value_degrees": 111.1}
{"angle": "C9-C10-Cl11", "value_degrees": 110.0}